**Bond dissociation enthalpy by substituent (calculated, gas phase, 298.15 K, ±3 kJ/mol)**

substituent: molecule, product, bond dissociation enthalpy (kJ/mol)
H: CC(C)CC(=O)c1ccccc1, CC(C)CC(=O)c1[c]cccc1 + [H], 467
aminomethyl: CC(C)CC(=O)c1cccc(CN)c1, CC(C)CC(=O)c1[c]ccc(CN)c1 + [H], 468
acetyl: CC(=O)c1cccc(C(=O)CC(C)C)c1, CC(=O)c1cc[c]c(C(=O)CC(C)C)c1 + [H], 468
tert-butyl: CC(C)CC(=O)c1cccc(C(C)(C)C)c1, CC(C)CC(=O)c1[c]ccc(C(C)(C)C)c1 + [H], 468
ethyl: CCc1cccc(C(=O)CC(C)C)c1, CCc1cc[c]c(C(=O)CC(C)C)c1 + [H], 468
methyl: Cc1cccc(C(=O)CC(C)C)c1, Cc1cc[c]c(C(=O)CC(C)C)c1 + [H], 468
phenyl: CC(C)CC(=O)c1cccc(-c2ccccc2)c1, CC(C)CC(=O)c1[c]ccc(-c2ccccc2)c1 + [H], 469
formyl: CC(C)CC(=O)c1cccc(C=O)c1, CC(C)CC(=O)c1[c]ccc(C=O)c1 + [H], 469
vinyl: C=Cc1cccc(C(=O)CC(C)C)c1, C=Cc1cc[c]c(C(=O)CC(C)C)c1 + [H], 469
ethynyl: C#Cc1cccc(C(=O)CC(C)C)c1, C#Cc1cc[c]c(C(=O)CC(C)C)c1 + [H], 470
methoxycarbonyl: COC(=O)c1cccc(C(=O)CC(C)C)c1, COC(=O)c1cc[c]c(C(=O)CC(C)C)c1 + [H], 470
carboxy: CC(C)CC(=O)c1cccc(C(=O)O)c1, CC(C)CC(=O)c1[c]ccc(C(=O)O)c1 + [H], 470
methylthio: CSc1cccc(C(=O)CC(C)C)c1, CSc1cc[c]c(C(=O)CC(C)C)c1 + [H], 470
mercapto: CC(C)CC(=O)c1cccc(S)c1, CC(C)CC(=O)c1[c]ccc(S)c1 + [H], 470
bromo: CC(C)CC(=O)c1cccc(Br)c1, CC(C)CC(=O)c1[c]ccc(Br)c1 + [H], 470
acetamido: CC(=O)Nc1cccc(C(=O)CC(C)C)c1, CC(=O)Nc1cc[c]c(C(=O)CC(C)C)c1 + [H], 471
methoxy: COc1cccc(C(=O)CC(C)C)c1, COc1cc[c]c(C(=O)CC(C)C)c1 + [H], 471
amino: CC(C)CC(=O)c1cccc(N)c1, CC(C)CC(=O)c1[c]ccc(N)c1 + [H], 472
hydroxy: CC(C)CC(=O)c1cccc(O)c1, CC(C)CC(=O)c1[c]ccc(O)c1 + [H], 472
dimethylamino: CC(C)CC(=O)c1cccc(N(C)C)c1, CC(C)CC(=O)c1[c]ccc(N(C)C)c1 + [H], 472

phenoxy: CN(C)N(Oc1ccccc1)C(=O)O, CN(C)[N]Oc1ccccc1 + O=[C]O, 284
isopropenyl: C=C(C)N(C(=O)O)N(C)C, C=C(C)[N]N(C)C + O=[C]O, 299
4-methoxyphenyl: COc1ccc(N(C(=O)O)N(C)C)cc1, COc1ccc([N]N(C)C)cc1 + O=[C]O, 304
chloromethyl: CN(C)N(CCl)C(=O)O, CN(C)[N]CCl + O=[C]O, 327
H: CN(C)NC(=O)O, CN(C)[NH] + O=[C]O, 335
carboxy: CN(C)N(C(=O)O)C(=O)O, CN(C)[N]C(=O)O + O=[C]O, 342

isopropyl: COP(=O)(OC)c1ncccc1C(C)C, COP(=O)(OC)c1n[c]ccc1C(C)C + [H], 450
H: 2-dimethoxyphosphorylpyridine (COP(=O)(OC)c1ccccn1), COP(=O)(OC)c1ccc[c]n1 + [H], 450
methyl: COP(=O)(OC)c1ncccc1C, COP(=O)(OC)c1n[c]ccc1C + [H], 451
hydroxymethyl: COP(=O)(OC)c1ncccc1CO, COP(=O)(OC)c1n[c]ccc1CO + [H], 452
mercapto: COP(=O)(OC)c1ncccc1S, COP(=O)(OC)c1n[c]ccc1S + [H], 452
dimethylamino: COP(=O)(OC)c1ncccc1N(C)C, COP(=O)(OC)c1n[c]ccc1N(C)C + [H], 452
ethynyl: C#Cc1cccnc1P(=O)(OC)OC, C#Cc1cc[c]nc1P(=O)(OC)OC + [H], 452
methoxy: COc1cccnc1P(=O)(OC)OC, COc1cc[c]nc1P(=O)(OC)OC + [H], 454